## Conformers of C=CC/C(=N/C)OC, calculated (gas phase, atoms numbered as in the SMILES, hydrogens last, machine-learned potential, ±0.1 kcal/mol)

| conformer | shape | energy above the lowest (kcal/mol) |
| --- | --- | --- |
| 1 | C1-C2-C3-C4 8°; C2-C3-C4-N5 -102°; C3-C4-O7-C8 12° | 0.00 |
| 2 | C1-C2-C3-C4 -130°; C2-C3-C4-N5 -99°; C3-C4-O7-C8 13° | 0.16 |
| 3 | C1-C2-C3-C4 129°; C2-C3-C4-N5 4°; C3-C4-O7-C8 2° | 0.64 |